# Tautomeric equilibria, computed (isolated molecules, 298.15 K, ±0.03 eV)

| tautomer A | tautomer B | ΔH (A to B) (eV) | ΔG (A to B) (eV) |
| --- | --- | --- | --- |
| NC(=O)c1cc(F)nc(-c2ccccc2)c1 | N=C(O)c1cc(F)nc(-c2ccccc2)c1 | 0.495 | 0.509 |